Reaction thermochemistry (computed, gas phase, 298.15 K, ±0.03 eV):

| reaction | type | reaction enthalpy (eV) | Gibbs energy of reaction (eV) | log10 K |
| --- | --- | --- | --- | --- |
| COC(=O)c1ccc(C(C)Cl)nc1 + Cl = CCc1ccc(C(=O)OC)cn1 + ClCl | reverse of the chlorination of a saturated carbon | 1.283 | 1.244 | -21.0 |
| CCc1ccc(C(=O)O)cn1 + CO = CCc1ccc(C(=O)OC)cn1 + O | reverse of the hydrolysis of the C(=O)-O bond | -0.218 | -0.166 | 2.8 |
| OC(O)(S)CC(F)(F)Cl + Cl = OC(O)(S)CC(F)F + ClCl | reverse of the chlorination of a saturated carbon | 1.159 | 1.121 | -19.0 |
| OC(O)(S)C(Cl)C(F)F + Cl = OC(O)(S)CC(F)F + ClCl | reverse of the chlorination of a saturated carbon | 1.043 | 1.003 | -16.9 |
| Oc1ncc(Cl)cc1C1CC1 + Cl = Oc1ncccc1C1CC1 + ClCl | reverse of the chlorination of the aromatic ring | 1.210 | 1.193 | -20.2 |
| O=[N+]([O-])c1cnc(O)c(C2CC2)c1 + O = Oc1ncccc1C1CC1 + O[N+](=O)[O-] | reverse of the nitration of the aromatic ring with nitric acid | 1.279 | 1.222 | -20.6 |
| CCC=Cc1ccccc1Cl + Cl = CCC=Cc1ccccc1 + ClCl | reverse of the chlorination of the aromatic ring | 1.263 | 1.234 | -20.9 |
| CCC=Cc1cccc(Cl)c1 + Cl = CCC=Cc1ccccc1 + ClCl | reverse of the chlorination of the aromatic ring | 1.287 | 1.266 | -21.4 |
| CCc1cc(Br)c(-c2cccc(Cl)c2)o1 + Cl = CCc1cc(Br)c(-c2ccccc2)o1 + ClCl | reverse of the chlorination of the aromatic ring | 1.273 | 1.245 | -21.0 |
| CCc1cc(Br)c(-c2ccccc2[N+](=O)[O-])o1 + O = CCc1cc(Br)c(-c2ccccc2)o1 + O[N+](=O)[O-] | reverse of the nitration of the aromatic ring with nitric acid | 1.132 | 1.063 | -18.0 |
| CC(C)CC1C(C)CC(Cl)C1F + Cl = CC(C)CC1C(C)CCC1F + ClCl | reverse of the chlorination of a saturated carbon | 1.308 | 1.255 | -21.2 |
| CC(C)C + CC1CCC(F)C1C = CC(C)CC1C(C)CCC1F + C | reverse of the exchange of groups with methane | -0.103 | -0.033 | 0.6 |
| Nc1ccc(-c2cnco2)cc1[N+](=O)[O-] + O = Nc1ccc(-c2cnco2)cc1 + O[N+](=O)[O-] | reverse of the nitration of the aromatic ring with nitric acid | 1.371 | 1.302 | -22.0 |
| Nc1ccc(-c2cnco2)c(Cl)c1 + Cl = Nc1ccc(-c2cnco2)cc1 + ClCl | reverse of the chlorination of the aromatic ring | 1.210 | 1.175 | -19.9 |